Calculated proton affinities (gas phase, 298.15 K, ±2 kJ/mol):

**C#Cc1cc(CN)[nH]n1**

ion formed: atom | proton affinity (kJ/mol)
C#Cc1cc(CN)[nH][nH+]1: N | 930
C#Cc1cc(C[NH3+])[nH]n1: N | 875

**C#Cc1cc(CO)n[nH]1**

C#Cc1cc(CO)[nH+][nH]1: N | 915

**C#Cc1cc(Cc2ccccc2)n[nH]1**

C#Cc1cc(Cc2ccccc2)[nH+][nH]1: N | 927